# Calculated geometry and vibrations (isolated molecules, Å, at the energy minimum)

## Sc1ccnnc1CCCn1cccc1Nc1cccs1, C15H16N4S2

37
Sc1ccnnc1CCCn1cccc1Nc1cccs1
C 1.1484 -3.0619 0.8446
S 1.4772 -1.7908 -0.2692
N -1.8248 0.7329 1.1700
H -0.1204 3.6721 -0.6839
C 1.5035 2.2964 -2.4504
S -2.1095 -2.4388 -1.2229
H -2.3647 0.2409 -1.9047
H -0.1484 2.3227 0.4577
H -0.6468 0.0809 -1.6472
H 0.9652 2.9662 -3.0982
C -1.4237 2.0559 -1.2524
C -1.5532 0.5389 -1.2341
C 2.9510 0.8901 -1.4605
C 2.6720 1.5979 -2.6546
C -2.2581 -1.9538 1.4997
C 1.2705 -1.1947 2.2228
C -1.8162 -0.0730 0.1139
H 3.7853 0.2396 -1.2620
H 3.2600 1.6045 -3.5555
N -2.0284 0.2579 2.4004
H -1.4522 2.3847 -2.2930
C -0.1548 2.5858 -0.5949
H 2.1937 1.2163 1.4638
H -2.3683 -1.3724 3.5733
H -2.4369 -3.0038 1.6833
H 1.2167 -0.6285 3.1403
C 1.9358 1.1778 -0.5731
H 1.0328 -4.0697 0.4847
N 1.6921 0.7346 0.7356
H -2.3715 -3.5879 -0.5903
C -2.0577 -1.4587 0.2294
N 1.0531 2.0384 -1.1869
C 1.4890 -0.6173 1.0006
H -2.2755 2.5063 -0.7423
C 1.0856 -2.6026 2.1262
C -2.2239 -1.0451 2.5526
H 0.9029 -3.2418 2.9770

Vibrational wavenumbers, cm⁻¹: 27, 36, 51, 60, 71, 75, 95, 119, 144, 182, 205, 224, 228, 250, 272, 274, 296, 329, 395, 403, 413, 420, 469, 497, 522, 536, 564, 595, 607, 627, 634, 673, 686, 695, 715, 724, 752, 760, 791, 793, 806, 827, 842, 848, 864, 878, 895, 900, 915, 952, 974, 1004, 1024, 1050, 1062, 1065, 1088, 1095, 1105, 1120, 1154, 1168, 1204, 1220, 1238, 1243, 1253, 1262, 1279, 1323, 1342, 1370, 1374, 1391, 1402, 1407, 1441, 1458, 1460, 1468, 1476, 1478, 1502, 1504, 1528, 1579, 1581, 1600, 1602, 2705, 3009, 3040, 3050, 3061, 3099, 3157, 3184, 3200, 3205, 3220, 3244, 3253, 3254, 3267, 3587
Zero-point energy: 756 kJ/mol
Entropy at 298.15 K (vibrations below 60 cm^-1 counted as 60): 595.1 J/(mol K)
Rotational constants (GHz): 0.391, 0.261, 0.222

## Sc1ccnnn1, C3H3N3S

10
Sc1ccnnn1
H 0.2951 -0.6151 1.8656
N -0.7420 1.0879 -1.3727
S 1.5866 -1.8852 -0.4335
H -1.2922 1.3536 1.8075
C -0.8581 0.9368 0.9100
C 0.4756 -0.5453 -0.2960
C 0.0047 -0.1327 0.9444
N -1.2223 1.5362 -0.2328
N 0.0967 0.0638 -1.4252
H 1.6558 -1.8000 -1.7674

Vibrational wavenumbers, cm⁻¹: 156, 274, 294, 335, 428, 493, 680, 761, 791, 851, 916, 974, 1004, 1005, 1090, 1151, 1201, 1300, 1407, 1560, 1590, 2706, 3199, 3216
Zero-point energy: 164 kJ/mol
Entropy at 298.15 K (vibrations below 60 cm^-1 counted as 60): 324.9 J/(mol K)
Rotational constants (GHz): 6.205, 1.677, 1.320

## Sc1cn[nH]c1, C3H4N2S

10
Sc1cn[nH]c1
C 0.9533 0.7257 -0.2552
C 0.1080 0.0413 0.6458
H 1.6942 1.4733 -0.0308
N 0.7460 0.3454 -1.5084
N -0.2221 -0.5859 -1.4166
H -0.5443 -1.0336 -2.2537
C -0.6337 -0.8044 -0.1524
H -1.3987 -1.5181 0.0945
H -0.7610 1.2054 2.4809
S 0.0584 0.1508 2.3960

Vibrational wavenumbers, cm⁻¹: 167, 221, 277, 479, 542, 632, 694, 824, 884, 941, 965, 986, 1050, 1160, 1202, 1291, 1361, 1409, 1492, 1574, 2689, 3261, 3277, 3686
Zero-point energy: 186 kJ/mol
Entropy at 298.15 K (vibrations below 60 cm^-1 counted as 60): 315.2 J/(mol K)
Rotational constants (GHz): 9.305, 2.021, 1.679

## Sc1cn[nH]n1, C2H3N3S

9
Sc1cn[nH]n1
H 2.5139 0.7075 0.9369
N -0.3581 -1.0028 -1.0432
S 1.3996 1.2835 1.3988
N -1.4807 -0.4753 -0.5976
N 0.7689 -0.5537 -0.5028
C -1.0663 0.3984 0.3178
C 0.3359 0.3488 0.3760
H -0.3515 -1.7078 -1.7572
H -1.7617 1.0015 0.8713

Vibrational wavenumbers, cm⁻¹: 112, 254, 277, 490, 502, 691, 710, 850, 918, 987, 1004, 1148, 1183, 1245, 1321, 1402, 1452, 1534, 2719, 3284, 3684
Zero-point energy: 154 kJ/mol
Entropy at 298.15 K (vibrations below 60 cm^-1 counted as 60): 315.9 J/(mol K)
Rotational constants (GHz): 9.703, 2.127, 1.745

## Sc1cncc2c1nc(CN[C@@H]1CCCNC1)c1ccnnc12, C16H18N6S

41
Sc1cncc2c1nc(CN[C@@H]1CCCNC1)c1ccnnc12
C -1.0997 1.7766 -0.6780
C -1.3843 1.9790 4.2831
H 3.4626 -1.1575 -0.7100
H 2.0243 -0.7093 -2.6789
C -1.6966 -0.6767 -1.1322
H 1.5499 -2.4029 -2.7367
N -0.4896 -0.9560 -1.9043
C -0.9079 2.8189 0.2408
C -0.5829 3.3929 -2.3253
C 0.6861 -1.3146 -1.1135
H -2.4859 -0.4039 -1.8373
H 0.9444 -0.4535 -0.4892
S -2.0352 -0.6404 3.9756
C 2.7998 -3.1576 -0.3637
C -0.9241 2.0913 -2.0256
N -0.4111 4.3563 -1.3983
H -1.4963 1.7943 5.3440
C -0.8933 3.5029 2.6518
C -1.5930 0.9482 3.3806
H 3.8886 -2.2798 -2.0011
H -2.1238 -1.1806 2.7536
H 0.1584 -3.3687 -0.7947
N -1.6299 0.2223 1.0856
H 3.6776 -3.4046 0.2320
H -0.4252 3.7183 -3.3430
C -1.0752 2.5401 1.6454
H -0.2967 -2.2953 0.5472
N 1.7223 -2.7688 0.5356
C -1.4728 0.4683 -0.1793
H -0.6854 -1.6952 -2.5687
H -1.0207 1.3391 -2.7933
C 0.4850 -2.5091 -0.1819
H -2.0604 -1.5160 -0.5333
H -0.6184 4.5117 2.3791
H 2.5377 -4.0451 -0.9619
H 1.5757 -3.4748 1.2424
C -1.4340 1.2336 2.0068
N -0.5717 4.0749 -0.1281
C 3.1004 -2.0002 -1.3014
C 1.8439 -1.5898 -2.0618
N -1.0427 3.2320 3.9378

Vibrational wavenumbers, cm⁻¹: 20, 24, 36, 54, 103, 107, 131, 151, 180, 191, 237, 244, 253, 270, 280, 316, 328, 363, 380, 399, 425, 430, 445, 464, 468, 480, 502, 520, 564, 576, 593, 607, 657, 693, 709, 764, 772, 778, 793, 836, 851, 868, 872, 882, 887, 892, 916, 921, 958, 969, 972, 989, 993, 1016, 1058, 1071, 1072, 1084, 1108, 1121, 1132, 1160, 1162, 1176, 1178, 1192, 1195, 1232, 1241, 1262, 1267, 1282, 1292, 1303, 1320, 1329, 1343, 1369, 1372, 1378, 1387, 1393, 1404, 1427, 1437, 1458, 1484, 1489, 1493, 1499, 1501, 1505, 1510, 1514, 1533, 1588, 1612, 1628, 1638, 2693, 2901, 2930, 2999, 3018, 3031, 3044, 3061, 3084, 3085, 3089, 3096, 3174, 3205, 3207, 3226, 3512, 3551
Zero-point energy: 869 kJ/mol
Entropy at 298.15 K (vibrations below 60 cm^-1 counted as 60): 586.5 J/(mol K)
Rotational constants (GHz): 0.292, 0.196, 0.138

## Sc1cncc2cc[nH]c12, C7H6N2S

16
Sc1cncc2cc[nH]c12
S 0.5880 -1.9847 2.2145
C 0.4643 1.7007 -1.2023
H 2.2659 0.1807 0.9814
H 2.5622 2.1113 -0.6222
H -2.1098 -2.1899 1.1293
C -1.7388 0.2981 -0.9420
C 1.6475 1.5516 -0.5387
C -1.6011 -1.3801 0.6233
C -0.4181 0.6880 -0.6987
C -0.2831 -1.1027 0.9508
H -2.3452 0.8146 -1.6757
H 1.1791 -2.8809 1.4132
N -2.3190 -0.7079 -0.2986
N 1.5535 0.4979 0.3500
C 0.3046 -0.0367 0.2692
H 0.2500 2.4399 -1.9534

Vibrational wavenumbers, cm⁻¹: 144, 146, 189, 209, 262, 399, 455, 460, 508, 600, 609, 626, 633, 739, 786, 861, 877, 903, 910, 945, 966, 974, 1084, 1110, 1142, 1222, 1262, 1310, 1325, 1368, 1432, 1457, 1497, 1551, 1607, 1652, 2679, 3170, 3185, 3256, 3274, 3672
Zero-point energy: 308 kJ/mol
Entropy at 298.15 K (vibrations below 60 cm^-1 counted as 60): 371.2 J/(mol K)
Rotational constants (GHz): 1.816, 1.164, 0.713